# Dissociation curves, computed (gas phase, molecules kept rigid in the shapes that they have in contact, zero with the same shapes far apart, ±0.004 eV)

## CC#N (acetonitrile) and OCCO (ethylene glycol), N···H

distance (Å): interaction energy (eV)
- 1.67: -0.167
- 1.87: -0.336
- 2.07: -0.373
- 2.27: -0.353
- 2.47: -0.311
- 2.77: -0.244
- 3.07: -0.187
- 3.57: -0.121
- 4.07: -0.081
- 5.07: -0.040
- 6.07: -0.022
- 8.07: -0.009

## CSNC(N)=S and c1ccccc1 (benzene), S···C

- 3.38: -0.184
- 3.58: -0.247
- 3.78: -0.263
- 3.98: -0.253
- 4.18: -0.232
- 4.48: -0.195
- 4.78: -0.160
- 5.28: -0.113
- 5.78: -0.079
- 6.78: -0.037
- 7.78: -0.018
- 9.78: -0.006

## C/C(O)=C/[SiH3] and O (water), Si···O

- 2.92: -0.214
- 3.12: -0.297
- 3.32: -0.319
- 3.52: -0.304
- 3.72: -0.271
- 4.02: -0.211
- 4.32: -0.154
- 4.82: -0.084
- 5.32: -0.043
- 6.32: -0.011
- 7.32: -0.002
- 9.32: 0.000